Calculated reaction enthalpies from bond strengths (gas phase, 298.15 K, bond dissociation enthalpies in kJ/mol, machine-learned potential, ±3 kJ/mol):

CC(=O)Oc1ccc2c(F)c[nH]c2c1 + Cl → CCl + O=COc1ccc2c(F)c[nH]c2c1; broken C-C in CC(=O)Oc1ccc2c(F)c[nH]c2c1 389, Cl-H in Cl 431; formed C-Cl in CCl 350, C-H in O=COc1ccc2c(F)c[nH]c2c1 408; ΔH 820 - 758 = 62 kJ/mol